## Enthalpies of isomers of C8H10O (computed, isolated molecules, 298.15 K, machine-learned potential, ±0.008 eV)

isomer: ΔH relative to the lowest isomer listed (eV)
- C#CC/C=C/C(=C)OC: 0.000
- C#CC/C=C\C(=C)OC: 0.144